## Conformers (calculated, gas phase, atoms numbered as in the SMILES, hydrogens last, ±0.4 kJ/mol)

### N[C@H](C[SiH3])c1ccc([N+](=O)[O-])cc1

conformer	shape	ΔE (kJ/mol)
1	H14-N1-C2-C3 -174°; N1-C2-C3-Si4 -177°; N1-C2-C5-C6 -137°; C7-C8-N9-O10 -179°	0.0
2	H14-N1-C2-C3 -174°; N1-C2-C3-Si4 -47°; N1-C2-C5-C6 -161°; C7-C8-N9-O10 179°	1.4
3	H14-N1-C2-C3 -176°; N1-C2-C3-Si4 68°; N1-C2-C5-C6 -142°; C7-C8-N9-O10 0°	1.9
4	H14-N1-C2-C3 59°; N1-C2-C3-Si4 176°; N1-C2-C5-C6 -125°; C7-C8-N9-O10 -179°	4.5

### C#Cc1nc(F)c(S(=O)(=O)Nc2cnccn2)c([N+](=O)[O-])n1

conformer	shape	ΔE (kJ/mol)
1	C5-C7-S8-O9 -152°; C7-S8-N11-C12 -66°; S8-N11-C12-C13 -64°; C7-C18-N19-O20 63°; hydrogen bond N11-H···O20 2.29 Å	0.0
2	C5-C7-S8-O9 -48°; C7-S8-N11-C12 58°; S8-N11-C12-C13 60°; C7-C18-N19-O20 88°	1.4
3	C5-C7-S8-O9 47°; C7-S8-N11-C12 -60°; S8-N11-C12-C13 -59°; C7-C18-N19-O20 -85°	1.5
4	C5-C7-S8-O9 -50°; C7-S8-N11-C12 57°; S8-N11-C12-C13 52°; C7-C18-N19-O20 -93°	1.7
5	C5-C7-S8-O9 -10°; C7-S8-N11-C12 -61°; S8-N11-C12-C13 -171°; C7-C18-N19-O20 -115°	3.7

### C#Cn1nnc(N(C)C(=O)n2nc(Cl)nc2S(N)(=O)=O)n1

conformer	shape	ΔE (kJ/mol)
1	N5-C6-N7-C8 -43°; C6-N7-C9-O10 163°; N7-C9-N11-N12 -45°; N15-C16-S17-N18 -110°; C16-S17-N18-H26 -60°; hydrogen bond N18-H···O10 2.13 Å	0.0
2	N5-C6-N7-C8 -142°; C6-N7-C9-O10 -160°; N7-C9-N11-N12 43°; N15-C16-S17-N18 -22°; C16-S17-N18-H26 -68°	8.0
3	N5-C6-N7-C8 -42°; C6-N7-C9-O10 158°; N7-C9-N11-N12 -41°; N15-C16-S17-N18 21°; C16-S17-N18-H26 68°	8.5
4	N5-C6-N7-C8 -2°; C6-N7-C9-O10 -14°; N7-C9-N11-N12 -51°; N15-C16-S17-N18 -108°; C16-S17-N18-H26 -59°; hydrogen bond N18-H···O10 2.11 Å	10.2

### C#C[C@H]1N[C@H]1C=O

conformer	shape	ΔE (kJ/mol)
1	N4-C5-C6-O7 7°	0.0
2	N4-C5-C6-O7 -147°	2.7
3	N4-C5-C6-O7 -155°	5.4